## Conformers, computed (gas phase, atoms numbered as in the SMILES, hydrogens last, ±0.004 eV)

### CCc1nc(C(=O)OC)co1

| conformer | shape | ΔE (eV) |
| --- | --- | --- |
| 1 | C1-C2-C3-N4 112°; N4-C5-C6-O7 179°; C5-C6-O8-C9 -180° | 0.000 |
| 2 | C1-C2-C3-N4 112°; N4-C5-C6-O7 -1°; C5-C6-O8-C9 179° | 0.020 |

### CCc1nc(C(C)=O)co1

| conformer | shape | ΔE (eV) |
| --- | --- | --- |
| 1 | C1-C2-C3-N4 2°; N4-C5-C6-C7 0° | 0.000 |
| 2 | C1-C2-C3-N4 113°; N4-C5-C6-C7 -1° | 0.010 |
| 3 | C1-C2-C3-N4 110°; N4-C5-C6-C7 179° | 0.146 |

### CCc1nc(CO)co1

| conformer | shape | ΔE (eV) |
| --- | --- | --- |
| 1 | C1-C2-C3-N4 112°; N4-C5-C6-O7 56°; C5-C6-O7-H17 -48° | 0.000 |
| 2 | C1-C2-C3-N4 109°; N4-C5-C6-O7 -55°; C5-C6-O7-H17 48° | 0.000 |
| 3 | C1-C2-C3-N4 -113°; N4-C5-C6-O7 179°; C5-C6-O7-H17 178° | 0.054 |

### CCc1nc(Cc2ccccc2)co1

| conformer | shape | ΔE (eV) |
| --- | --- | --- |
| 1 | C1-C2-C3-N4 -109°; N4-C5-C6-C7 179°; C5-C6-C7-C8 92° | 0.000 |
| 2 | C1-C2-C3-N4 113°; N4-C5-C6-C7 -68°; C5-C6-C7-C8 -99° | 0.032 |
| 3 | C1-C2-C3-N4 101°; N4-C5-C6-C7 -72°; C5-C6-C7-C8 -112° | 0.032 |
| 4 | C1-C2-C3-N4 120°; N4-C5-C6-C7 70°; C5-C6-C7-C8 -79° | 0.034 |
| 5 | C1-C2-C3-N4 -109°; N4-C5-C6-C7 -65°; C5-C6-C7-C8 -97° | 0.036 |